Computed reaction enthalpies from bond strengths (isolated molecules, 298.15 K, bond dissociation enthalpies in kcal/mol, ±0.6 kcal/mol)

O=C(C[N+](=O)[O-])Nc1ccccc1 + ammonia, N -> NC(=O)C[N+](=O)[O-] + aniline, Nc1ccccc1
Broken: C-N in O=C(C[N+](=O)[O-])Nc1ccccc1 86.7, N-H in ammonia, N 107.2
Formed: C-N in NC(=O)C[N+](=O)[O-] 101.9, N-H in aniline, Nc1ccccc1 90.9
ΔH = 193.9 - 192.8 = 1.1 kcal/mol